## Computed bond dissociation enthalpies (isolated molecules, 298.15 K, machine-learned potential, ±0.02 eV)

### CSc1ncccc1N

bond: radicals formed | bond dissociation enthalpy (eV)
C-H: CSc1nc[c]cc1N + hydrogen atom, [H] | 4.925
C-H: CSc1ncc[c]c1N + hydrogen atom, [H] | 4.883
C-H: CSc1n[c]ccc1N + hydrogen atom, [H] | 4.716
C-N: CSc1[c]cccn1 + amino radical, [NH2] | 4.576
C-H: [CH2]Sc1ncccc1N + hydrogen atom, [H] | 4.112
N-H: CSc1ncccc1[NH] + hydrogen atom, [H] | 3.895
C-S: C[S] + Nc1[c]nccc1 | 3.659
C-S: methyl radical, [CH3] + Nc1cccnc1[S] | 2.934

### COCC(N)CSC

N-H: COCC([NH])CSC + hydrogen atom, [H] | 4.413
C-H: [CH2]OCC(N)CSC + hydrogen atom, [H] | 4.182
C-H: CO[CH]C(N)CSC + hydrogen atom, [H] | 4.180
C-H: COCC(N)[CH]SC + hydrogen atom, [H] | 4.080
C-H: [CH2]SCC(N)COC + hydrogen atom, [H] | 4.073
C-H: COC[C](N)CSC + hydrogen atom, [H] | 3.958
C-N: COC[CH]CSC + amino radical, [NH2] | 3.765
C-O: methoxy radical, C[O] + [CH2]C(N)CSC | 3.744
C-O: methyl radical, [CH3] + CSCC(N)C[O] | 3.638
C-C: [CH2]OC + CSC[CH]N | 3.410
C-C: COC[CH]N + [CH2]SC | 3.287
C-S: [CH2]C(N)COC + C[S] | 3.192
C-S: COCC(N)C[S] + methyl radical, [CH3] | 3.174

### c1nc2c(s1)CCC2

C-H: [c]1nc2c(s1)CCC2 + hydrogen atom, [H] | 4.820
C-H: [CH]1Cc2ncsc2C1 + hydrogen atom, [H] | 4.209
C-H: [CH]1CCc2scnc21 + hydrogen atom, [H] | 3.831
C-H: [CH]1CCc2ncsc21 + hydrogen atom, [H] | 3.684

### C=CCSC=CSC

C-H: [CH]=CCSC=CSC + hydrogen atom, [H] | 4.832
C-H: C=[C]CSC=CSC + hydrogen atom, [H] | 4.752
C-H: C=CCS[C]=CSC + hydrogen atom, [H] | 4.507
C-H: C=CCSC=[C]SC + hydrogen atom, [H] | 4.447
C-C: vinyl radical, [CH]=C + [CH2]SC=CSC | 4.082
C-H: [CH2]SC=CSCC=C + hydrogen atom, [H] | 4.068
C-S: C=CC[S] + [CH]=CSC | 3.806
C-S: [CH]=CSCC=C + C[S] | 3.716
C-H: C=C[CH]SC=CSC + hydrogen atom, [H] | 3.599
C-S: C=CCSC=C[S] + methyl radical, [CH3] | 2.705
C-S: allyl radical, [CH2]C=C + CSC=C[S] | 2.111

### CCCC=NCF

C-F: [CH2]N=CCCC + fluorine atom, [F] | 4.567
C-H: [CH2]CCC=NCF + hydrogen atom, [H] | 4.395
C-H: CCC[C]=NCF + hydrogen atom, [H] | 4.303
C-H: C[CH]CC=NCF + hydrogen atom, [H] | 4.292
C-C: [CH2]CC + [CH]=NCF | 4.039
C-C: methyl radical, [CH3] + [CH2]CC=NCF | 3.917
C-H: CC[CH]C=NCF + hydrogen atom, [H] | 3.809
C-H: CCCC=N[CH]F + hydrogen atom, [H] | 3.734
C-N: CCCC=[N] + [CH2]F | 3.509
C-C: ethyl radical, [CH2]C + [CH2]C=NCF | 3.387

### NC1=CCCS1(=O)=O

C-H: NC1=[C]CCS1(=O)=O + hydrogen atom, [H] | 4.899
C-N: amino radical, [NH2] + O=S1(=O)[C]=CCC1 | 4.705
C-H: NC1=CC[CH]S1(=O)=O + hydrogen atom, [H] | 4.328
N-H: [NH]C1=CCCS1(=O)=O + hydrogen atom, [H] | 3.880
C-H: NC1=C[CH]CS1(=O)=O + hydrogen atom, [H] | 3.651